**Calculated reaction thermochemistry (gas phase, 298.15 K, machine-learned potential, ±3 kJ/mol)**

reaction	ΔH (kJ/mol)	Gibbs energy of reaction (kJ/mol)
C=CC(CC(=O)O)OC#N + Br (hydrogen bromide) -> N#COC(CCBr)CC(=O)O	-71.4	-25.7
C=CC(CC(=O)O)OC#N + [H][H] (hydrogen) -> CCC(CC(=O)O)OC#N	-135.3	-97.9
C=CC(CC(=O)O)OC#N + CN (methylamine) -> C=CC(CC(=O)NC)OC#N + O (water)	-33.0	-27.7
C=CC(CC(=O)O)OC#N + BrBr (bromine) -> N#COC(CC(=O)O)C(Br)CBr	-108.4	-57.7
C=CC(CC(C)=O)OC#N + O (water) -> CC(=O)CC(CCO)OC#N	-46.3	5.0
C=CC(CC(C)=O)OC#N + CO (methanol) -> C=CC(CC(C)(O)OC)OC#N	-43.4	15.9
C=CC(CC(C)=O)OC#N + C (methane) -> C=CC(CC)OC#N + CC=O (acetaldehyde)	35.7	28.1
C=CC(CC(C)=O)OC#N + CN (methylamine) -> C=CC(CC(C)=NC)OC#N + O (water)	-4.4	1.0
C=CC(CN)OC#N + C (methane) -> C=CC(C)OC#N + CN (methylamine)	17.1	8.3
C=CC(CN)OC#N + Cl (hydrogen chloride) -> CC(Cl)C(CN)OC#N	-71.6	-25.7
C=CC(CN)OC#N + ClCl (chlorine) -> C=CC(Cl)(CN)OC#N + Cl (hydrogen chloride)	-120.1	-115.3
C=CC(CN)OC#N + C=CC=C (1,3-butadiene) -> N#COC(CN)C1CC=CCC1	-172.3	-109.1
C=CC(CO)OC#N + Br (hydrogen bromide) -> CC(Br)C(CO)OC#N	-72.0	-24.7
C=CC(CO)OC#N + Br (hydrogen bromide) -> N#COC(CO)CCBr	-71.7	-24.9
C=CC(CO)OC#N + BrBr (bromine) -> N#COC(CO)C(Br)CBr	-109.5	-60.9
C=CC(CO)OC#N -> C=CC(=C)OC#N + O (water)	21.7	-22.3
C=CC(Cc1ccccc1)OC#N + O[N+](=O)[O-] (nitric acid) -> C=CC(Cc1ccc([N+](=O)[O-])cc1)OC#N + O (water)	-123.5	-116.6
C=CC(Cc1ccccc1)OC#N + C (methane) -> C=CC (propene) + N#COCCc1ccccc1	22.9	12.7
C=CC(Cc1ccccc1)OC#N + ClCl (chlorine) -> C=CC(Cc1ccc(Cl)cc1)OC#N + Cl (hydrogen chloride)	-122.1	-119.6
C=CC(Cc1ccccc1)OC#N + O[N+](=O)[O-] (nitric acid) -> C=CC(Cc1ccccc1[N+](=O)[O-])OC#N + O (water)	-118.9	-110.0
C=CC(Cl)OC#N + O (water) -> N#COC(Cl)CCO	-50.7	-3.4
C=CC(Cl)OC#N + O (water) -> CC(O)C(Cl)OC#N	-60.5	-12.7
C=CC(Cl)OC#N + ClCl (chlorine) -> C=CC(Cl)(Cl)OC#N + Cl (hydrogen chloride)	-102.5	-98.6
C=CC(Cl)OC#N + C=CC=C (1,3-butadiene) -> N#COC(Cl)C1CC=CCC1	-179.2	-116.3
C=CC(F)OC#N + Cl (hydrogen chloride) -> N#COC(F)CCCl	-70.2	-25.2
C=CC(F)OC#N + C (methane) -> C=CC (propene) + N#COCF	27.3	18.8
C=CC(F)OC#N + Cl (hydrogen chloride) -> CC(Cl)C(F)OC#N	-68.8	-23.2
C=CC(F)OC#N + O (water) -> C=CC(F)OC(N)=O	-178.6	-131.5
C=CC(OC#N)C(=O)OC + Br (hydrogen bromide) -> COC(=O)C(OC#N)C(C)Br	-79.6	-33.1
C=CC(OC#N)C(=O)OC + Cl (hydrogen chloride) -> COC(=O)C(CCCl)OC#N	-70.6	-24.7
C=CC(OC#N)C(=O)OC + [H][H] (hydrogen) -> CCC(OC#N)C(=O)OC	-139.5	-102.7
C=CC(OC#N)C(=O)OC + O (water) -> C=CC(OC(N)=O)C(=O)OC	-182.2	-132.8
C=CC(OC#N)C(F)F + O (water) -> CC(O)C(OC#N)C(F)F	-50.1	-2.2
C=CC(OC#N)C(F)F + BrBr (bromine) -> N#COC(C(F)F)C(Br)CBr	-110.8	-60.5
C=CC(OC#N)C(F)F + ClCl (chlorine) -> C=CC(Cl)(OC#N)C(F)F + Cl (hydrogen chloride)	-110.6	-106.0
C=CC(OC#N)C(F)F + C (methane) -> C=CC (propene) + N#COCC(F)F	22.6	14.3
C=CC(OC#N)C1CC1 + O (water) -> CC(O)C(OC#N)C1CC1	-56.1	-6.9
C=CC(OC#N)C1CC1 + Cl (hydrogen chloride) -> N#COC(CCCl)C1CC1	-68.2	-21.1
C=CC(OC#N)C1CC1 + ClCl (chlorine) -> C=CC(Cl)(OC#N)C1CC1 + Cl (hydrogen chloride)	-120.1	-113.2
C=CC(OC#N)C1CC1 + BrBr (bromine) -> N#COC(C(Br)CBr)C1CC1	-119.6	-68.9
C=CC(OC#N)N(C)C + Br (hydrogen bromide) -> CN(C)C(CCBr)OC#N	-75.9	-30.8
C=CC(OC#N)N(C)C + Cl (hydrogen chloride) -> CN(C)C(CCCl)OC#N	-67.8	-22.8
C=CC(OC#N)N(C)C + C (methane) -> C=C (ethylene) + CC(OC#N)N(C)C	11.8	7.7
C=CC(OC#N)N(C)C + C (methane) -> C=CC (propene) + CN(C)COC#N	18.4	8.3
C=CC(OC#N)OC(C)=O + O (water) -> CC(=O)OC(OC#N)C(C)O	-58.5	-10.5
C=CC(OC#N)OC(C)=O + O (water) -> CC(=O)OC(CCO)OC#N	-43.1	3.6
C=CC(OC#N)OC(C)=O + ClCl (chlorine) -> C=CC(OC#N)OC(=O)CCl + Cl (hydrogen chloride)	-91.8	-88.2
C=CC(OC#N)OC(C)=O + ClCl (chlorine) -> C=CC(Cl)(OC#N)OC(C)=O + Cl (hydrogen chloride)	-96.3	-91.7